Electron affinities of radicals (computed, gas phase, 298.15 K, from a machine-learned potential, ±0.5 kcal/mol)

radical: anion; electron affinity (kcal/mol)
- [C]#CN1CCC(SC)C1: [C-]#CN1CCC(SC)C1; 47.7